## Bond dissociation enthalpies, computed (isolated molecules, 298.15 K, ±0.02 eV)

### CC#CC(N)(O)CS(C)(=O)=O

bond: radicals formed | bond dissociation enthalpy (eV)
C-S: CC#CC(N)(O)C[S](=O)=O + methyl radical, [CH3] | 3.143
C-N: CC#C[C](O)CS(C)(=O)=O + amino radical, [NH2] | 3.230
C-S: [CH2]C(N)(O)C#CC + C[S](=O)=O | 3.256
C-O: CC#C[C](N)CS(C)(=O)=O + hydroxyl radical, [OH] | 3.432
C-C: CC#C[C](N)O + [CH2]S(C)(=O)=O | 3.463
C-H: [CH2]C#CC(N)(O)CS(C)(=O)=O + hydrogen atom, [H] | 3.970
C-H: CC#CC(N)(O)[CH]S(C)(=O)=O + hydrogen atom, [H] | 4.442
N-H: CC#CC([NH])(O)CS(C)(=O)=O + hydrogen atom, [H] | 4.453
C-H: [CH2]S(=O)(=O)CC(N)(O)C#CC + hydrogen atom, [H] | 4.535
O-H: CC#CC(N)([O])CS(C)(=O)=O + hydrogen atom, [H] | 4.759
C-C: [C]#CC + CS(=O)(=O)C[C](N)O | 4.927
C-C: methyl radical, [CH3] + [C]#CC(N)(O)CS(C)(=O)=O | 5.498

### CC#CC(N)(O)Cc1ccncc1

C-C: CC#C[C](N)O + [CH2]c1ccncc1 | 2.855
C-N: CC#C[C](O)Cc1ccncc1 + amino radical, [NH2] | 3.347
C-O: CC#C[C](N)Cc1ccncc1 + hydroxyl radical, [OH] | 3.591
C-H: [CH2]C#CC(N)(O)Cc1ccncc1 + hydrogen atom, [H] | 3.963
C-H: CC#CC(N)(O)[CH]c1ccncc1 + hydrogen atom, [H] | 4.065
N-H: CC#CC([NH])(O)Cc1ccncc1 + hydrogen atom, [H] | 4.461
C-C: [CH2]C(N)(O)C#CC + [c]1ccncc1 | 4.593
O-H: CC#CC(N)([O])Cc1ccncc1 + hydrogen atom, [H] | 4.611
C-H: CC#CC(N)(O)Cc1c[c]ncc1 + hydrogen atom, [H] | 4.652
C-H: CC#CC(N)(O)Cc1[c]cncc1 + hydrogen atom, [H] | 4.910
C-C: [C]#CC + N[C](O)Cc1ccncc1 | 5.098
C-C: methyl radical, [CH3] + [C]#CC(N)(O)Cc1ccncc1 | 5.487

### CC#CCC(N)(O)C1CC1

C-C: [CH2]C#CC + N[C](O)C1CC1 | 3.257
C-N: CC#CC[C](O)C1CC1 + amino radical, [NH2] | 3.857
C-H: CC#C[CH]C(N)(O)C1CC1 + hydrogen atom, [H] | 3.919
C-H: [CH2]C#CCC(N)(O)C1CC1 + hydrogen atom, [H] | 3.948
C-O: CC#CC[C](N)C1CC1 + hydroxyl radical, [OH] | 4.139
C-C: CC#CC[C](N)O + [CH]1CC1 | 4.159
N-H: CC#CCC([NH])(O)C1CC1 + hydrogen atom, [H] | 4.469
O-H: CC#CCC(N)([O])C1CC1 + hydrogen atom, [H] | 4.600
C-H: CC#CCC(N)(O)[C]1CC1 + hydrogen atom, [H] | 4.672
C-H: CC#CCC(N)(O)C1[CH]C1 + hydrogen atom, [H] | 4.735
C-C: methyl radical, [CH3] + [C]#CCC(N)(O)C1CC1 | 5.401
C-C: [C]#CC + [CH2]C(N)(O)C1CC1 | 5.501

### CC#CCC(N)(O)C1CCC1

C-C: [CH2]C#CC + N[C](O)C1CCC1 | 3.331
C-C: CC#CC[C](N)O + [CH]1CCC1 | 3.838
C-N: CC#CC[C](O)C1CCC1 + amino radical, [NH2] | 3.860
C-H: [CH2]C#CCC(N)(O)C1CCC1 + hydrogen atom, [H] | 3.950
C-H: CC#C[CH]C(N)(O)C1CCC1 + hydrogen atom, [H] | 3.974
C-O: CC#CC[C](N)C1CCC1 + hydroxyl radical, [OH] | 4.182
C-H: CC#CCC(N)(O)C1[CH]CC1 + hydrogen atom, [H] | 4.357
C-H: CC#CCC(N)(O)C1C[CH]C1 + hydrogen atom, [H] | 4.367
C-H: CC#CCC(N)(O)[C]1CCC1 + hydrogen atom, [H] | 4.379
N-H: CC#CCC([NH])(O)C1CCC1 + hydrogen atom, [H] | 4.440
O-H: CC#CCC(N)([O])C1CCC1 + hydrogen atom, [H] | 4.621
C-C: methyl radical, [CH3] + [C]#CCC(N)(O)C1CCC1 | 5.431
C-C: [C]#CC + [CH2]C(N)(O)C1CCC1 | 5.525